Calculated bond dissociation enthalpy by substituent (gas phase, 298.15 K, ±2 kJ/mol)

substituent: molecule; product; bond dissociation enthalpy (kJ/mol)
bromo: COC(=O)CCCBr; [CH2]C(=O)OC + [CH2]CBr; 355.2
H: CCCC(=O)OC; [CH2]C + [CH2]C(=O)OC; 358.0
mercapto: COC(=O)CCCS; [CH2]C(=O)OC + [CH2]CS; 359.0
benzyl: COC(=O)CCCCc1ccccc1; [CH2]C(=O)OC + [CH2]CCc1ccccc1; 359.6
hydroxymethyl: COC(=O)CCCCO; [CH2]C(=O)OC + [CH2]CCO; 360.6
methylthio: COC(=O)CCCSC; [CH2]C(=O)OC + [CH2]CSC; 361.0
carboxy: COC(=O)CCCC(=O)O; [CH2]C(=O)OC + [CH2]CC(=O)O; 361.2
vinyl: C=CCCCC(=O)OC; [CH2]CC=C + [CH2]C(=O)OC; 362.3
cyanomethyl: COC(=O)CCCCC#N; [CH2]C(=O)OC + [CH2]CCC#N; 363.5
trifluoromethyl: COC(=O)CCCC(F)(F)F; [CH2]C(=O)OC + [CH2]CC(F)(F)F; 363.8
methoxy: COCCCC(=O)OC; [CH2]COC + [CH2]C(=O)OC; 366.1
ethynyl: C#CCCCC(=O)OC; C#CC[CH2] + [CH2]C(=O)OC; 366.8